## Bonds broken and formed (computed, gas phase, 298.15 K, bond dissociation enthalpies in kJ/mol, ±2 kJ/mol)

Nc1cccc(Br)c1 + chlorine, ClCl → Nc1cccc(Br)c1Cl + hydrogen chloride, Cl; broken C-H in Nc1cccc(Br)c1 479, Cl-Cl in chlorine, ClCl 242; formed C-Cl in Nc1cccc(Br)c1Cl 408, H-Cl in hydrogen chloride, Cl 431; ΔH 721 - 839 = -118 kJ/mol

NCS(=O)(=O)NCBr + hydrogen peroxide, OO → O=S(=O)(CO)NCBr + hydroxylamine, NO; broken C-N in NCS(=O)(=O)NCBr 373, O-O in hydrogen peroxide, OO 210; formed C-O in O=S(=O)(CO)NCBr 401, N-O in hydroxylamine, NO 266; ΔH 583 - 667 = -84 kJ/mol